## Calculated conformers of SN1CCN(Br)CC1 (gas phase, atoms numbered as in the SMILES, hydrogens last, ±0.1 kcal/mol)

| conformer | shape | relative energy (kcal/mol) |
| --- | --- | --- |
| 1 | H9-S1-N2-C3 64°; S1 on N2 equatorial; Br6 on N5 axial | 0.00 |
| 2 | H9-S1-N2-C3 -66°; S1 on N2 axial; Br6 on N5 equatorial | 0.55 |
| 3 | H9-S1-N2-C3 117°; S1 on N2 axial; Br6 on N5 equatorial | 1.98 |
| 4 | H9-S1-N2-C3 66°; S1 on N2 axial; Br6 on N5 axial | 2.32 |
| 5 | H9-S1-N2-C3 -118°; S1 on N2 equatorial; Br6 on N5 axial | 2.61 |